## Computed reaction thermochemistry (isolated molecules, 298.15 K, ±0.7 kcal/mol)

{"reaction": "NCCC(O)=CC1CO1 + Br = NCCC(O)(Br)CC1CO1", "type": "addition of hydrogen bromide to the C=C bond", "reaction_enthalpy_kcal_per_mol": -18.0, "delta_g_kcal_per_mol": -6.6}
{"reaction": "O=C(O)C=C(O)CF + Cl = O=C(O)C(Cl)C(O)CF", "type": "addition of hydrogen chloride to the C=C bond", "reaction_enthalpy_kcal_per_mol": 3.5, "delta_g_kcal_per_mol": 13.5}
{"reaction": "O=C(O)CC(O)=Cc1ccccc1 + O = O=C(O)CC(O)C(O)c1ccccc1", "type": "addition of water to the C=C bond", "reaction_enthalpy_kcal_per_mol": -7.0, "delta_g_kcal_per_mol": 4.5}
{"reaction": "O=C(O)CC=C(O)CC1CCC1 = CC=C(O)CC1CCC1 + O=C=O", "type": "loss of carbon dioxide", "reaction_enthalpy_kcal_per_mol": -3.6, "delta_g_kcal_per_mol": -15.5}
{"reaction": "O=C(O)CCC(O)=CCc1ccccc1 + CN = CNC(=O)CCC(O)=CCc1ccccc1 + O", "type": "condensation of the acid with methylamine", "reaction_enthalpy_kcal_per_mol": -5.6, "delta_g_kcal_per_mol": -5.3}
{"reaction": "O=CC=C(O)CC(=O)O + CO = COC(=O)CC(O)=CC=O + O", "type": "esterification with methanol", "reaction_enthalpy_kcal_per_mol": -5.2, "delta_g_kcal_per_mol": -4.0}
{"reaction": "O=[N+]([O-])c1ccc(C=C(O)CC(F)F)cc1 + ClCl = O=[N+]([O-])c1ccc(C=C(O)CC(F)(F)Cl)cc1 + Cl", "type": "chlorination of a saturated carbon", "reaction_enthalpy_kcal_per_mol": -28.8, "delta_g_kcal_per_mol": -27.7}
{"reaction": "O=[N+]([O-])c1ccc(C=C(O)CC2CCC2)cc1 + [H][H] = CCCCCC(O)=Cc1ccc([N+](=O)[O-])cc1", "type": "opening of the four-membered ring with hydrogen", "reaction_enthalpy_kcal_per_mol": -33.5, "delta_g_kcal_per_mol": -26.6}